Vibrations (computed, isolated molecules, harmonic):

**C#C[C@@H]1C[C@H]2C[C@@H](S(C)(=O)=O)CC[C@@]2(C#C)C1, C14H18O2S**

Harmonic vibrations (cm^-1): 34, 41, 53, 108, 119, 138, 167, 180, 184, 211, 231, 241, 268, 305, 316, 338, 375, 390, 450, 469, 496, 500, 516, 533, 540, 562, 606, 635, 645, 648, 649, 653, 745, 766, 790, 815, 851, 886, 894, 931, 952, 965, 976, 990, 1001, 1024, 1042, 1068, 1086, 1104, 1122, 1156, 1165, 1177, 1178, 1212, 1234, 1239, 1282, 1288, 1305, 1313, 1314, 1324, 1345, 1351, 1358, 1369, 1374, 1382, 1392, 1404, 1461, 1466, 1489, 1492, 1497, 1500, 1515, 2165, 2173, 3036, 3037, 3046, 3052, 3056, 3057, 3063, 3070, 3075, 3084, 3101, 3106, 3122, 3132, 3166, 3180, 3461, 3465
Zero-point energy: 182.8 kcal/mol
Entropy at 298.15 K (vibrations below 60 cm^-1 counted as 60): 540.9 J/(mol K)
Rotational constants (GHz): 0.900, 0.246, 0.221

**CC(=O)N/C=C/C=N/S, C5H8N2OS**

Harmonic vibrations (cm^-1): 11, 57, 71, 97, 150, 200, 212, 268, 294, 365, 379, 476, 525, 537, 618, 643, 783, 853, 952, 958, 1002, 1008, 1020, 1058, 1198, 1216, 1243, 1289, 1310, 1382, 1407, 1477, 1496, 1525, 1632, 1701, 1774, 2722, 3047, 3058, 3136, 3161, 3176, 3213, 3644
Zero-point energy: 80.6 kcal/mol
Entropy at 298.15 K (vibrations below 60 cm^-1 counted as 60): 433.1 J/(mol K)
Rotational constants (GHz): 7.520, 0.364, 0.348

**CC(=O)N/C=C\C=N/S, C5H8N2OS**

Harmonic vibrations (cm^-1): 9, 18, 60, 94, 143, 175, 242, 266, 377, 415, 489, 523, 577, 602, 622, 688, 700, 784, 888, 969, 994, 1004, 1041, 1058, 1069, 1197, 1253, 1289, 1371, 1407, 1436, 1475, 1496, 1509, 1617, 1690, 1782, 2718, 3057, 3109, 3134, 3166, 3201, 3228, 3659
Zero-point energy: 80.9 kcal/mol
Entropy at 298.15 K (vibrations below 60 cm^-1 counted as 60): 430.1 J/(mol K)
Rotational constants (GHz): 5.524, 0.444, 0.412

**CC(=O)N[C@@]1(Br)N[C@@H]([Si](C)(C)CC(F)F)[C@@]2(C(F)F)CCC[C@H]2N1, C14H24BrF4N3OSi**

Harmonic vibrations (cm^-1): 20, 30, 35, 50, 55, 62, 68, 72, 93, 98, 108, 113, 119, 128, 142, 158, 162, 177, 182, 191, 212, 221, 228, 245, 276, 290, 291, 307, 324, 349, 378, 410, 430, 472, 490, 498, 511, 543, 558, 584, 588, 604, 617, 662, 680, 686, 694, 708, 718, 744, 752, 766, 790, 795, 803, 824, 828, 861, 866, 873, 895, 918, 952, 972, 987, 1005, 1023, 1034, 1054, 1065, 1077, 1087, 1119, 1132, 1136, 1158, 1172, 1184, 1217, 1238, 1252, 1263, 1270, 1280, 1288, 1294, 1303, 1308, 1315, 1324, 1332, 1350, 1367, 1383, 1394, 1402, 1406, 1412, 1428, 1430, 1451, 1456, 1458, 1466, 1470, 1471, 1478, 1480, 1488, 1498, 1509, 1524, 1563, 1762, 2967, 3032, 3035, 3041, 3046, 3062, 3064, 3072, 3083, 3084, 3098, 3100, 3106, 3108, 3119, 3120, 3139, 3140, 3144, 3145, 3174, 3569, 3571, 3615
Zero-point energy: 242.3 kcal/mol
Entropy at 298.15 K (vibrations below 60 cm^-1 counted as 60): 751.9 J/(mol K)
Rotational constants (GHz): 0.199, 0.177, 0.142